Bond strengths (computed, gas phase, 298.15 K, some bonds left out, machine-learned potential, ±0.6 kcal/mol)

CC(C)(C)C1CN(Br)CCO1

bond: radicals formed | bond dissociation enthalpy (kcal/mol)
- C-C: [CH3] + C[C](C)C1CN(Br)CCO1 | 85.4
- C-C: C[C](C)C + BrN1C[CH]OCC1 | 84.0
- Br-N: CC(C)(C)C1C[N]CCO1 + [Br] | 46.4
- C-H: [CH2]C(C)(C)C1CN(Br)CCO1 + [H] | 101.4
- C-H: CC(C)(C)[C]1CN(Br)CCO1 + [H] | 94.5
- C-H: CC(C)(C)C1CN(Br)C[CH]O1 + [H] | 96.5

CC(C)(C)C1CN(C(C)(C)C)CCO1

- C-C: [CH3] + C[C](C)C1CN(C(C)(C)C)CCO1 | 87.1
- C-C: C[C](C)C + CC(C)(C)N1C[CH]OCC1 | 85.3
- C-N: CC(C)(C)C1C[N]CCO1 + C[C](C)C | 75.8
- C-C: C[C](C)N1CCOC(C(C)(C)C)C1 + [CH3] | 81.1
- C-H: [CH2]C(C)(C)C1CN(C(C)(C)C)CCO1 + [H] | 101.7
- C-H: CC(C)(C)[C]1CN(C(C)(C)C)CCO1 + [H] | 95.9
- C-H: CC(C)(C)C1[CH]N(C(C)(C)C)CCO1 + [H] | 91.4
- C-H: [CH2]C(C)(C)N1CCOC(C(C)(C)C)C1 + [H] | 101.4
- C-H: CC(C)(C)C1CN(C(C)(C)C)[CH]CO1 + [H] | 92.1
- C-H: CC(C)(C)C1CN(C(C)(C)C)C[CH]O1 + [H] | 97.0